Bonds broken and formed, calculated (isolated molecules, 298.15 K, bond dissociation enthalpies in kJ/mol, from a machine-learned potential, ±1.8 kJ/mol):

C1=NC1C1CC1 + hydrogen ([H][H]) → C1=NC1 + cyclopropane (C1CC1); broken C-C in C1=NC1C1CC1 433, H-H in hydrogen ([H][H]) 435; formed C-H in C1=NC1 432, C-H in cyclopropane (C1CC1) 455; ΔH 868 - 887 = -19 kJ/mol

C1=NC1c1ccccc1 + hydrogen peroxide (OO) → phenol (Oc1ccccc1) + OC1C=N1; broken C-C in C1=NC1c1ccccc1 456, O-O in hydrogen peroxide (OO) 210; formed C-O in phenol (Oc1ccccc1) 466, C-O in OC1C=N1 432; ΔH 666 - 898 = -232 kJ/mol

C=C(C)C1C=N1 + hydrogen sulfide (S) → methanethiol (CS) + C=CC1C=N1; broken C-C in C=C(C)C1C=N1 413, S-H in hydrogen sulfide (S) 380; formed C-S in methanethiol (CS) 311, C-H in C=CC1C=N1 451; ΔH 793 - 762 = 31 kJ/mol

CC#CC1C=N1 + ammonia (N) → methylamine (CN) + C#CC1C=N1; broken C-C in CC#CC1C=N1 519, N-H in ammonia (N) 449; formed C-N in methylamine (CN) 352, C-H in C#CC1C=N1 550; ΔH 968 - 902 = 66 kJ/mol